Enthalpies of isomers (calculated, isolated molecules, 298.15 K):

C10H8ClF3O (±1 kJ/mol)

| isomer | ΔH relative to the lowest isomer listed (kJ/mol) |
| --- | --- |
| FC(F)(F)CO/C=C/c1ccc(Cl)cc1 | 0 |
| FC(F)(F)CO/C=C\c1ccc(Cl)cc1 | 0 |

C14H14ClNO2 (±3 kJ/mol)

| isomer | ΔH relative to the lowest isomer listed (kJ/mol) |
| --- | --- |
| N[C@@](O)(Cc1ccc(Cl)cc1)Oc1ccccc1 | 0 |
| O[C@H](Cc1ccc(Cl)cc1)[C@@H](O)c1ccncc1 | 27 |
| CO[C@@](O)(Cc1ccncc1)c1ccc(Cl)cc1 | 41 |
| CO[C@@](O)(Cc1ccc(Cl)cc1)c1ccncc1 | 42 |
| CN(Cc1ccco1)C(=O)Cc1ccc(Cl)cc1 | 58 |

C7H9NO2 (±0.8 kJ/mol)

| isomer | ΔH relative to the lowest isomer listed (kJ/mol) |
| --- | --- |
| CC#CC[C@@H](O)[C@H](O)C#N | 0 |
| CC#CC[C@@H](O)[C@@H](O)C#N | 1 |

C15H26 (±1 kJ/mol)

| isomer | ΔH relative to the lowest isomer listed (kJ/mol) |
| --- | --- |
| CC(C)(C)[C@@H]1CC[C@@]23CC[C@@H]2CC[C@@H]3C1 | 0 |
| CC(C)(C)[C@@H]1CC[C@@]23CC[C@H]2CC[C@H]3C1 | 97 |
| CC(C)(C)[C@@H]1CC[C@]23CC[C@@H]2CC[C@@H]3C1 | 107 |
| CC(C)(C)[C@@H]1CC[C@@]23CC[C@H]2CC[C@@H]3C1 | 207 |

C8H13ClO (±0.8 kJ/mol)

| isomer | ΔH relative to the lowest isomer listed (kJ/mol) |
| --- | --- |
| CC(=O)[C@@H]1CCC[C@@H](Cl)C1 | 0 |
| CC(=O)[C@@H]1CCC[C@H](Cl)C1 | 2 |

C7H12FNO2 (±0.9 kJ/mol)

| isomer | ΔH relative to the lowest isomer listed (kJ/mol) |
| --- | --- |
| CN(C)[C@@H]1C(=O)OC[C@H]1CF | 0 |
| CN(C)[C@@H]1C(=O)OC[C@@H]1CF | 6 |

C9H9F2N (±0.9 kJ/mol)

| isomer | ΔH relative to the lowest isomer listed (kJ/mol) |
| --- | --- |
| N#CC[C@H]1C=C[C@@H](C(F)F)C=C1 | 0 |
| N#CC[C@H]1C=C[C@H](C(F)F)C=C1 | 4 |

C9H13N3O3S (±1.1 kJ/mol)

| isomer | ΔH relative to the lowest isomer listed (kJ/mol) |
| --- | --- |
| CC(=O)Cc1nnc(O/C(=N\O)C(C)C)s1 | 0 |
| CC(=O)Cc1nnc(O/C(=N/O)C(C)C)s1 | 1 |